## Reaction enthalpies from bond strengths, calculated (isolated molecules, 298.15 K, bond dissociation enthalpies in kJ/mol, machine-learned potential, ±2 kJ/mol)

CC(=O)C(C)CCC(=O)O + chlorine (ClCl) → O=C(O)Cl + CC(=O)C(C)CCCl: ΔH -76.9 kJ/mol
  broken: C-C in CC(=O)C(C)CCC(=O)O 393.3, Cl-Cl in chlorine (ClCl) 242.0
  formed: C-Cl in O=C(O)Cl 352.0, C-Cl in CC(=O)C(C)CCCl 360.2